Heats of reaction, calculated (isolated molecules, 298.15 K, ±0.7 kcal/mol)

{"reaction": "CCC1CCCC(CN)C1 + methane (C) ⇌ ethane (CC) + CC1CCCC(CN)C1", "type": "exchange of groups with methane", "reaction_enthalpy_kcal_per_mol": 2.1, "gibbs_energy_of_reaction_kcal_per_mol": 1.3}
{"reaction": "CCC1CCCC(CN)C1 + chlorine (ClCl) ⇌ CCC1CCC(Cl)C(CN)C1 + hydrogen chloride (Cl)", "type": "chlorination of a saturated carbon", "reaction_enthalpy_kcal_per_mol": -32.7, "gibbs_energy_of_reaction_kcal_per_mol": -32.0}